**Computed bonds broken and formed (gas phase, 298.15 K, bond dissociation enthalpies in kJ/mol, from a machine-learned potential, ±2 kJ/mol)**

CN(C)C(=O)Cc1ccc(N)cc1 + water, O -> Nc1ccc(CO)cc1 + N,N-dimethylformamide, CN(C)C=O; broken C-C in CN(C)C(=O)Cc1ccc(N)cc1 302, O-H in water, O 496; formed C-O in Nc1ccc(CO)cc1 338, C-H in N,N-dimethylformamide, CN(C)C=O 395; ΔH 798 - 733 = 65 kJ/mol